**Effects of one substituent (calculated, gas phase, 298.15 K, ±2 kJ/mol)**

Addition of methanol to the carbonyl group with CO:

| substituent | molecule | product | reaction enthalpy (kJ/mol) |
| --- | --- | --- | --- |
| carbamoyl | NC(=O)c1cccc(C(=O)CBr)c1 | COC(O)(CBr)c1cccc(C(N)=O)c1 | -44.5 |
| hydroxymethyl | O=C(CBr)c1cccc(CO)c1 | COC(O)(CBr)c1cccc(CO)c1 | -41.9 |
| chloro | O=C(CBr)c1cccc(Cl)c1 | COC(O)(CBr)c1cccc(Cl)c1 | -47.6 |
| methoxycarbonyl | COC(=O)c1cccc(C(=O)CBr)c1 | COC(=O)c1cccc(C(O)(CBr)OC)c1 | -45.7 |
| cyclopropyl | O=C(CBr)c1cccc(C2CC2)c1 | COC(O)(CBr)c1cccc(C2CC2)c1 | -48.6 |

Deprotonation enthalpy:

| substituent | molecule | product | deprotonation enthalpy (kJ/mol) |
| --- | --- | --- | --- |
| methoxy | COC1CC1=O | CO[C-]1CC1=O | 1535.5 |
| acetyl | CC(=O)C1CC1=O | CC(=O)[C-]1CC1=O | 1443.7 |
| difluoromethyl | O=C1CC1C(F)F | O=C1C[C-]1C(F)F | 1478.8 |
| isopropyl | CC(C)C1CC1=O | CC(C)[C-]1CC1=O | 1537.9 |
| ethyl | CCC1CC1=O | CC[C-]1CC1=O | 1540.9 |

Proton affinity:

| substituent | molecule | product | proton affinity (kJ/mol) |
| --- | --- | --- | --- |
| tert-butyl | CC(C)(C)COC(=N)CCC#N | CC(C)(C)C[OH+]C(=N)CCC#N | 780.9 |
| carboxy | N#CCCC(=N)OCC(=O)O | N#CCCC(=N)[OH+]CC(=O)O | 761.8 |
| H | COC(=N)CCC#N | C[OH+]C(=N)CCC#N | 777.4 |
| methoxycarbonyl | COC(=O)COC(=N)CCC#N | COC(=O)C[OH+]C(=N)CCC#N | 763.4 |
| ethynyl | C#CCOC(=N)CCC#N | C#CC[OH+]C(=N)CCC#N | 775.2 |